## Calculated conformers of NC(=O)[C@@]1(Br)CC[C@H]2[C@@H](C1)NCN2C(=O)O (gas phase, atoms numbered as in the SMILES, hydrogens last, ±0.1 kcal/mol)

conformer: shape, ΔE (kcal/mol)
- 1: H17-N1-C2-O3 -177°; N1-C2-C4-Br5 -7°; C12-N13-C14-O15 -175°; N13-C14-O16-H30 179°; C2 on C4 equatorial; Br5 on C4 axial; N13 on C8 equatorial; N11 on C9 axial, 0.00
- 2: H17-N1-C2-O3 -178°; N1-C2-C4-Br5 -3°; C12-N13-C14-O15 6°; N13-C14-O16-H30 -180°; C2 on C4 equatorial; Br5 on C4 axial; N13 on C8 equatorial; N11 on C9 axial, 0.22
- 3: H17-N1-C2-O3 -12°; N1-C2-C4-Br5 -59°; C12-N13-C14-O15 18°; N13-C14-O16-H30 -179°; C2 on C4 axial; Br5 on C4 equatorial; N13 on C8 axial; N11 on C9 equatorial, 2.09
- 4: H17-N1-C2-O3 -167°; N1-C2-C4-Br5 -36°; C12-N13-C14-O15 -169°; N13-C14-O16-H30 180°, 2.41